Computed conformers (isolated molecules, atoms numbered as in the SMILES, hydrogens last, ±0.4 kJ/mol):

**CN[C@]12CCN[C@](C)(N(C)C)C[C@@H]1CSCC2**

conformer: shape | energy above the lowest (kJ/mol)
1: C1-N2-C3-C4 -60°; N6-C7-N9-C10 -53°; N2 on C3 axial; C4 on C3 equatorial; C12 on C13 equatorial | 0.00
2: C1-N2-C3-C4 29°; N6-C7-N9-C10 61°; N2 on C3 axial; C4 on C3 equatorial; C12 on C13 equatorial | 10.12
3: C1-N2-C3-C4 -51°; N6-C7-N9-C10 168° | 14.78
4: C1-N2-C3-C4 173°; N6-C7-N9-C10 -53°; N2 on C3 axial; C4 on C3 equatorial; C12 on C13 equatorial | 16.47
5: C1-N2-C3-C4 69°; N6-C7-N9-C10 56°; N2 on C3 axial; C4 on C3 equatorial; C12 on C13 equatorial | 19.18

**CN[C@]12CCN[C@@](C)(N(C)C)C[C@@H]1CSCC2**

1: C1-N2-C3-C4 71°; N6-C7-N9-C10 176° | 0.00
2: C1-N2-C3-C4 -62°; N6-C7-N9-C10 -167° | 0.81
3: C1-N2-C3-C4 -67°; N6-C7-N9-C10 -168° | 6.43
4: C1-N2-C3-C4 -61°; N6-C7-N9-C10 -65°; N2 on C3 axial; C4 on C3 equatorial; C12 on C13 equatorial; hydrogen bond N2-H···N6 1.98 Å | 7.96
5: C1-N2-C3-C4 -66°; N6-C7-N9-C10 -176°; N2 on C3 axial; C4 on C3 equatorial; C12 on C13 equatorial; hydrogen bond N2-H···N6 2.01 Å | 12.55

**CN[C@]12CCO[C@H]1CS[C@H](C[C@H](C#N)c1ccccc1)C2**

1: C1-N2-C3-C4 45°; S9-C10-C11-C12 64°; C10-C11-C12-C13 -179°; C11-C12-C15-C16 -102° | 0.00
2: C1-N2-C3-C4 -45°; S9-C10-C11-C12 -180°; C10-C11-C12-C13 -55°; C11-C12-C15-C16 -75°; N2 on C3 axial; C4 on C3 equatorial; O6 on C7 axial; C11 on C10 axial | 1.10
3: C1-N2-C3-C4 -76°; S9-C10-C11-C12 173°; C10-C11-C12-C13 79°; C11-C12-C15-C16 -69° | 2.95
4: C1-N2-C3-C4 179°; S9-C10-C11-C12 -63°; C10-C11-C12-C13 -80°; C11-C12-C15-C16 -82°; N2 on C3 equatorial; C4 on C3 axial; O6 on C7 equatorial; C11 on C10 equatorial | 3.66
5: C1-N2-C3-C4 -77°; S9-C10-C11-C12 171°; C10-C11-C12-C13 78°; C11-C12-C15-C16 113° | 8.06

**CN[C@]12CCO[C@H]1CS[C@@H](C[C@@H](C#N)c1ccccc1)C2**

1: C1-N2-C3-C4 -75°; S9-C10-C11-C12 -180°; C10-C11-C12-C13 52°; C11-C12-C15-C16 -96° | 0.00
2: C1-N2-C3-C4 -61°; S9-C10-C11-C12 178°; C10-C11-C12-C13 51°; C11-C12-C15-C16 -89°; N2 on C3 axial; C4 on C3 equatorial; O6 on C7 axial; C11 on C10 equatorial | 3.72
3: C1-N2-C3-C4 -64°; S9-C10-C11-C12 -180°; C10-C11-C12-C13 51°; C11-C12-C15-C16 88°; N2 on C3 axial; C4 on C3 equatorial; O6 on C7 axial; C11 on C10 equatorial | 4.76
4: C1-N2-C3-C4 -65°; S9-C10-C11-C12 -177°; C10-C11-C12-C13 -82°; C11-C12-C15-C16 53° | 8.66
5: C1-N2-C3-C4 54°; S9-C10-C11-C12 -60°; C10-C11-C12-C13 175°; C11-C12-C15-C16 -81° | 9.60

**CN[C@]12CCO[C@@H]1CS[C@H](C[C@H](C#N)c1ccccc1)C2**

1: C1-N2-C3-C4 -48°; S9-C10-C11-C12 -180°; C10-C11-C12-C13 -51°; C11-C12-C15-C16 -80°; N2 on C3 axial; C4 on C3 equatorial; O6 on C7 equatorial; C11 on C10 axial | 0.00
2: C1-N2-C3-C4 -64°; S9-C10-C11-C12 58°; C10-C11-C12-C13 48°; C11-C12-C15-C16 127°; N2 on C3 axial; C4 on C3 equatorial; O6 on C7 equatorial; C11 on C10 axial | 7.51
3: C1-N2-C3-C4 -52°; S9-C10-C11-C12 151°; C10-C11-C12-C13 -151°; C11-C12-C15-C16 78°; N2 on C3 axial; C4 on C3 equatorial; O6 on C7 equatorial; C11 on C10 axial | 13.21
4: C1-N2-C3-C4 54°; S9-C10-C11-C12 65°; C10-C11-C12-C13 -179°; C11-C12-C15-C16 -101° | 14.74
5: C1-N2-C3-C4 -60°; S9-C10-C11-C12 179°; C10-C11-C12-C13 -55°; C11-C12-C15-C16 -92° | 17.82

**CN[C@]12CCO[C@@H]1CS[C@H](C[C@@H](C#N)c1ccccc1)C2**

1: C1-N2-C3-C4 44°; S9-C10-C11-C12 66°; C10-C11-C12-C13 63°; C11-C12-C15-C16 -94°; N2 on C3 axial; C4 on C3 equatorial; O6 on C7 equatorial; C11 on C10 axial | 0.00
2: C1-N2-C3-C4 -64°; S9-C10-C11-C12 55°; C10-C11-C12-C13 -83°; C11-C12-C15-C16 -107°; N2 on C3 axial; C4 on C3 equatorial; O6 on C7 equatorial; C11 on C10 axial | 0.54
3: C1-N2-C3-C4 -56°; S9-C10-C11-C12 136°; C10-C11-C12-C13 -62°; C11-C12-C15-C16 -98°; N2 on C3 axial; C4 on C3 equatorial; O6 on C7 equatorial; C11 on C10 axial | 1.96
4: C1-N2-C3-C4 -61°; S9-C10-C11-C12 71°; C10-C11-C12-C13 164°; C11-C12-C15-C16 118°; N2 on C3 axial; C4 on C3 equatorial; O6 on C7 equatorial; C11 on C10 axial | 6.22